Calculated positions (Å), a relaxed molecule. Atoms in the order of the SMILES, hydrogens last

N1: at (-2.555, 0.087, -1.569)
C2: at (-2.050, -1.258, -1.285)
C3: at (-0.851, -1.549, -2.179)
Si4: at (0.487, -0.233, -2.054)
C5: at (0.808, 0.233, -0.283)
C6: at (0.038, 1.199, 0.380)
C7: at (0.264, 1.521, 1.710)
C8: at (1.276, 0.884, 2.432)
N9: at (1.465, 1.165, 3.785)
C10: at (2.052, -0.081, 1.789)
C11: at (1.819, -0.393, 0.456)
H12: at (-2.887, 0.138, -2.524)
H13: at (-3.346, 0.300, -0.976)
H14: at (-2.809, -2.039, -1.404)
H15: at (-1.731, -1.272, -0.242)
H16: at (-0.419, -2.517, -1.909)
H17: at (-1.173, -1.638, -3.222)
H18: at (0.141, 0.960, -2.850)
H19: at (1.738, -0.805, -2.607)
H20: at (-0.759, 1.699, -0.155)
H21: at (-0.349, 2.269, 2.199)
H22: at (1.164, 2.084, 4.063)
H23: at (2.390, 0.963, 4.125)
H24: at (2.839, -0.585, 2.336)
H25: at (2.448, -1.137, -0.018)

Bonds of each atom but hydrogen, with their lengths:
N1: C2 1.464, H12 1.012, H13 1.011
C2: N1 1.464, C3 1.524, H14 1.096, H15 1.091
C3: C2 1.524, Si4 1.881, H16 1.094, H17 1.095
Si4: C3 1.881, C5 1.859, H18 1.475, H19 1.483
C5: Si4 1.859, C6 1.402, C11 1.400
C6: C5 1.402, C7 1.387, H20 1.082
C7: C6 1.387, C8 1.397, H21 1.084
C8: C7 1.397, N9 1.395, C10 1.395
N9: C8 1.395, H22 1.006, H23 1.006
C10: C8 1.395, C11 1.389, H24 1.083
C11: C5 1.400, C10 1.389, H25 1.083

Aromatic bonds: C5:C6, C5:C11, C6:C7, C7:C8, C8:C10, C10:C11

SMILES: NCC[SiH2]c1ccc(N)cc1